Conformers, calculated (gas phase, atoms numbered as in the SMILES, hydrogens last, machine-learned potential, ±0.1 kcal/mol)

CC(C)(C)[C@@]12CO[C@@H](C(N)=O)C[C@@H]1CCS2:

{"conformer": "1", "shape": "C1-C2-C5-C6 58°; O7-C8-C9-N10 3°; C8-C9-N10-H29 -177°; C2 on C5 axial; S16 on C5 equatorial; C9 on C8 equatorial; C14 on C13 axial", "energy_above_the_lowest_kcal_per_mol": 0.00}
{"conformer": "2", "shape": "C1-C2-C5-C6 68°; O7-C8-C9-N10 -3°; C8-C9-N10-H29 -176°", "energy_above_the_lowest_kcal_per_mol": 0.16}
{"conformer": "3", "shape": "C1-C2-C5-C6 -69°; O7-C8-C9-N10 -8°; C8-C9-N10-H29 -174°", "energy_above_the_lowest_kcal_per_mol": 0.94}

CC(C)(C)[C@@]12CO[C@H](C(N)=O)C[C@@H]1CCS2:

{"conformer": "1", "shape": "C1-C2-C5-C6 66°; O7-C8-C9-N10 -3°; C8-C9-N10-H29 9°", "energy_above_the_lowest_kcal_per_mol": 0.00}
{"conformer": "2", "shape": "C1-C2-C5-C6 172°; O7-C8-C9-N10 27°; C8-C9-N10-H29 -6°; C2 on C5 axial; S16 on C5 equatorial; C9 on C8 axial; C14 on C13 axial", "energy_above_the_lowest_kcal_per_mol": 1.29}
{"conformer": "3", "shape": "C1-C2-C5-C6 177°; O7-C8-C9-N10 -5°; C8-C9-N10-H29 179°", "energy_above_the_lowest_kcal_per_mol": 1.38}
{"conformer": "4", "shape": "C1-C2-C5-C6 -67°; O7-C8-C9-N10 -5°; C8-C9-N10-H29 176°", "energy_above_the_lowest_kcal_per_mol": 2.10}

CC(C)(C)[C@@]12CO[C@@]13C[C@@H](CC1CCCCC1)N[C@H]3C2:

{"conformer": "1", "shape": "C1-C2-C5-C6 70°; C9-C10-C11-C12 179°; C10-C11-C12-C13 62°; C11 on C12 equatorial", "energy_above_the_lowest_kcal_per_mol": 0.00}
{"conformer": "2", "shape": "C1-C2-C5-C6 70°; C9-C10-C11-C12 -59°; C10-C11-C12-C13 -61°; C11 on C12 equatorial", "energy_above_the_lowest_kcal_per_mol": 0.01}
{"conformer": "3", "shape": "C1-C2-C5-C6 -50°; C9-C10-C11-C12 -78°; C10-C11-C12-C13 -169°; C11 on C12 equatorial", "energy_above_the_lowest_kcal_per_mol": 0.67}
{"conformer": "4", "shape": "C1-C2-C5-C6 70°; C9-C10-C11-C12 -164°; C10-C11-C12-C13 171°; C11 on C12 equatorial", "energy_above_the_lowest_kcal_per_mol": 1.18}
{"conformer": "5", "shape": "C1-C2-C5-C6 -170°; C9-C10-C11-C12 -70°; C10-C11-C12-C13 72°; C11 on C12 equatorial", "energy_above_the_lowest_kcal_per_mol": 1.42}